# Electron affinities of radicals (calculated, gas phase, 298.15 K, machine-learned potential, ±0.02 eV)

radical: anion; electron affinity (eV)
CC(C)(C)CNC(=O)[C](N)C1CC1: CC(C)(C)CNC(=O)[C-](N)C1CC1; 0.874
N#CN1CCC(C[NH])C1: N#CN1CCC(C[NH-])C1; 1.321
CC#CN[C](CF)C(=O)O: CC#CN[C-](CF)C(=O)O; 1.762
CC(C)(C)CNC(=O)C([NH])C1CC1: CC(C)(C)CNC(=O)C([NH-])C1CC1; 1.774
CC#C[N]C(CF)C(=O)O: CC#C[N-]C(CF)C(=O)O; 2.437
CSC1=Cc2cccc(C(C)(C)C)c2[N]1: CSc1cc2cccc(C(C)(C)C)c2[n-]1; 2.517
[CH2]C(=O)OC(=O)C[SiH3]: [CH2-]C(=O)OC(=O)C[SiH3]; 2.677
C=COC(=O)[CH]C(F)F: C=COC(=O)[CH-]C(F)F; 2.883
CC(C)(C)C[N]C(=O)C(N)C1CC1: CC(C)(C)C[N-]C(=O)C(N)C1CC1; 2.922
CC(=O)OC(=O)[CH][SiH3]: CC(=O)OC(=O)[CH-][SiH3]; 2.955
CC#CNC(CF)C([O])=O: CC#CNC(CF)C(=O)[O-]; 4.171